Relaxed molecules: calculated positions (pm); atoms in the order of the SMILES, hydrogens last

CC(C)/N=C\C=C/S(C)(=O)=O:

Bonds of each atom but hydrogen, with their lengths:
C1: C2 152.0, H12 108.9, H13 109.0, H14 108.8
C2: C1 152.0, C3 152.3, N4 145.9, H15 109.4
C3: C2 152.3, H16 109.0, H17 108.9, H18 108.9
N4: C2 145.9, C5 127.8
C5: N4 127.8, C6 147.1, H19 108.6
C6: C5 147.1, C7 134.0, H20 108.2
C7: C6 134.0, S8 176.9, H21 108.2
S8: C7 176.9, C9 176.5, O10 143.3, O11 143.2
C9: S8 176.5, H22 108.8, H23 108.8, H24 108.5
O10: S8 143.3
O11: S8 143.2

Double bonds: N4=C5, C6=C7, S8=O10, S8=O11

atom x y z
C1 -189.5 267.8 53.9
C2 -173.7 119.0 27.4
C3 -303.3 58.1 -24.4
N4 -71.2 102.3 -75.1
C5 7.9 2.0 -73.3
C6 7.7 -108.1 24.3
C7 103.5 -200.7 38.4
S8 253.2 -210.4 -55.4
C9 349.4 -75.7 5.9
O10 225.2 -184.9 -193.6
O11 316.7 -332.4 -15.6
H12 -219.8 318.6 -37.5
H13 -265.1 284.9 130.6
H14 -95.6 311.4 87.4
H15 -145.8 70.3 121.3
H16 -384.3 76.0 46.3
H17 -293.2 -49.3 -39.5
H18 -329.7 103.4 -119.9
H19 81.0 -4.6 -153.3
H20 -77.5 -116.6 90.5
H21 96.6 -279.5 112.2
H22 298.2 17.7 -16.1
H23 444.3 -80.7 -47.1
H24 364.7 -88.5 112.6

CCC=C=CC#N:

Bonds of each atom but hydrogen, with their lengths:
C1: C2 151.8, H8 109.0, H9 108.8, H10 108.9
C2: C1 151.8, C3 150.6, H11 109.2, H12 109.1
C3: C2 150.6, C4 130.4, H13 108.4
C4: C3 130.4, C5 131.4
C5: C4 131.4, C6 143.2, H14 108.1
C6: C5 143.2, N7 115.7
N7: C6 115.7

Double bonds: C3=C4, C4=C5
Triple bond: C6#N7

atom x y z
C1 -79.3 129.6 -85.8
C2 71.1 111.3 -95.5
C3 125.8 4.6 -4.4
C4 53.6 -66.0 78.1
C5 -20.3 -136.3 161.0
C6 -81.6 -259.4 121.0
N7 -132.7 -358.8 90.9
H8 -108.7 158.2 15.2
H9 -112.9 207.3 -154.1
H10 -131.4 37.3 -110.8
H11 122.3 205.0 -72.5
H12 99.5 85.7 -197.7
H13 232.3 -15.2 -8.0
H14 -37.6 -103.4 262.5

C=C/C=C(\C(=O)C(F)(F)F)c1ccc(Cl)cc1:

Bonds of each atom but hydrogen, with their lengths:
C1: C2 134.0, H18 108.0, H19 108.2
C2: C1 134.0, C3 144.9, H20 108.0
C3: C2 144.9, C4 135.3, H21 108.4
C4: C3 135.3, C5 148.7, C11 147.7
C5: C4 148.7, O6 120.6, C7 155.4
O6: C5 120.6
C7: C5 155.4, F8 132.5, F9 133.6, F10 133.2
F8: C7 132.5
F9: C7 133.6
F10: C7 133.2
C11: C4 147.7, C12 139.6, C17 139.7
C12: C11 139.6, C13 138.7, H22 108.1
C13: C12 138.7, C14 138.9, H23 108.0
C14: C13 138.9, Cl15 172.9, C16 138.9
Cl15: C14 172.9
C16: C14 138.9, C17 138.8, H24 107.9
C17: C11 139.7, C16 138.8, H25 108.2

Double bonds: C1=C2, C3=C4, C5=O6
Aromatic bonds: C11:C12, C11:C17, C12:C13, C13:C14, C14:C16, C16:C17

atom x y z
C1 233.2 244.5 257.6
C2 118.2 183.6 225.6
C3 109.7 94.9 111.4
C4 1.2 26.8 67.8
C5 -127.0 36.3 142.6
O6 -137.3 33.9 262.7
C7 -257.5 55.5 60.5
F8 -342.7 131.1 128.1
F9 -316.3 -62.2 37.1
F10 -234.1 114.2 -56.7
C11 6.1 -55.9 -54.5
C12 71.9 -11.0 -169.2
C13 79.9 -90.4 -282.7
C14 20.6 -216.0 -281.8
Cl15 29.3 -315.1 -423.2
C16 -46.1 -262.9 -169.4
C17 -52.9 -182.5 -56.5
H18 239.7 311.0 342.5
H19 323.2 228.4 199.7
H20 30.0 199.5 285.9
H21 200.7 84.2 53.4
H22 115.3 88.0 -170.5
H23 130.1 -55.3 -371.6
H24 -91.5 -360.8 -170.6
H25 -103.7 -219.8 31.5

Clc1ccc([C@H]2CCC=C2c2cccs2)cc1:

Bonds of each atom but hydrogen, with their lengths:
Cl1: C2 173.3
C2: Cl1 173.3, C3 138.8, C17 138.7
C3: C2 138.8, C4 138.9, H18 108.0
C4: C3 138.9, C5 139.5, H19 108.3
C5: C4 139.5, C6 151.4, C16 139.5
C6: C5 151.4, C7 154.8, C10 151.5, H20 109.2
C7: C6 154.8, C8 153.8, H21 109.0, H22 108.8
C8: C7 153.8, C9 150.2, H23 109.4, H24 109.0
C9: C8 150.2, C10 134.2, H25 108.2
C10: C6 151.5, C9 134.2, C11 145.2
C11: C10 145.2, C12 137.3, S15 172.7
C12: C11 137.3, C13 142.1, H26 108.0
C13: C12 142.1, C14 136.5, H27 107.9
C14: C13 136.5, S15 171.3, H28 107.8
S15: C11 172.7, C14 171.3
C16: C5 139.5, C17 139.1, H29 108.2
C17: C2 138.7, C16 139.1, H30 108.0

Double bond: C9=C10
Aromatic bonds: C2:C3, C2:C17, C3:C4, C4:C5, C5:C16, C11:C12, C11:S15, C12:C13, C13:C14, C14:S15, C16:C17

atom x y z
Cl1 -465.5 -154.2 206.1
C2 -326.3 -75.8 138.9
C3 -200.9 -100.8 193.0
C4 -89.6 -38.5 138.0
C5 -102.0 48.8 29.9
C6 17.7 121.2 -28.1
C7 57.4 246.6 53.5
C8 172.0 201.1 145.4
C9 227.6 82.3 72.3
C10 144.4 38.3 -23.3
C11 161.4 -76.8 -110.1
C12 70.0 -128.2 -198.8
C13 117.4 -243.1 -267.6
C14 244.1 -277.3 -230.2
S15 306.5 -170.4 -111.8
C16 -229.2 72.1 -22.3
C17 -341.7 10.4 31.3
H18 -190.9 -168.7 276.4
H19 8.5 -59.3 178.8
H20 -6.9 148.9 -130.8
H21 95.0 322.3 -15.3
H22 -27.2 288.7 107.4
H23 135.6 171.7 244.3
H24 245.8 279.7 161.2
H25 321.9 35.7 97.8
H26 -28.4 -85.9 -212.5
H27 60.1 -297.8 -340.8
H28 304.3 -359.1 -266.2
H29 -240.8 139.1 -106.5
H30 -439.9 28.2 -9.9

C=CCCC(=O)C[C@H](N)O:

Bonds of each atom but hydrogen, with their lengths:
C1: C2 133.2, H11 108.2, H12 108.0
C2: C1 133.2, C3 149.5, H13 108.6
C3: C2 149.5, C4 152.3, H14 109.0, H15 109.0
C4: C3 152.3, C5 150.8, H16 109.4, H17 109.5
C5: C4 150.8, O6 121.7, C7 151.0
O6: C5 121.7
C7: C5 151.0, C8 152.0, H18 109.2, H19 109.5
C8: C7 152.0, N9 143.1, O10 142.1, H20 109.5
N9: C8 143.1, H21 101.3, H22 101.2
O10: C8 142.1, H23 96.5

Double bonds: C1=C2, C5=O6

atom x y z
C1 -284.8 -54.3 -333.4
C2 -157.0 -31.6 -303.6
C3 -110.2 47.1 -185.4
C4 -29.1 -38.9 -89.4
C5 28.7 38.1 26.7
O6 21.4 159.4 32.8
C7 96.0 -43.4 134.6
C8 177.0 40.0 232.5
N9 242.3 -46.4 326.1
O10 93.3 132.5 300.5
H11 -364.5 -14.7 -271.8
H12 -313.1 -112.1 -420.1
H13 -79.8 -72.8 -368.0
H14 -48.3 130.8 -217.8
H15 -195.6 89.9 -132.8
H16 -89.5 -120.9 -49.5
H17 54.5 -87.0 -141.3
H18 159.5 -119.2 88.3
H19 17.7 -97.0 189.3
H20 254.4 94.7 177.7
H21 172.5 -92.0 383.7
H22 299.4 9.0 388.7
H23 54.8 188.7 232.1

FC(F)/C=C/C=C/c1cccs1:

Bonds of each atom but hydrogen, with their lengths:
F1: C2 136.3
C2: F1 136.3, F3 136.3, C4 148.2, H13 108.9
F3: C2 136.3
C4: C2 148.2, C5 133.9, H14 108.2
C5: C4 133.9, C6 144.6, H15 108.6
C6: C5 144.6, C7 134.7, H16 108.4
C7: C6 134.7, C8 144.5, H17 108.5
C8: C7 144.5, C9 137.4, S12 172.5
C9: C8 137.4, C10 141.9, H18 108.0
C10: C9 141.9, C11 136.6, H19 107.8
C11: C10 136.6, S12 171.2, H20 107.6
S12: C8 172.5, C11 171.2

Double bonds: C4=C5, C6=C7
Aromatic bonds: C8:C9, C8:S12, C9:C10, C10:C11, C11:S12

atom x y z
F1 345.9 384.9 -21.7
C2 212.1 376.8 -46.6
F3 189.0 456.2 -154.9
C4 173.2 236.8 -75.6
C5 81.3 172.7 -2.3
C6 39.3 36.4 -25.9
C7 -53.7 -25.1 49.6
C8 -101.2 -160.5 32.6
C9 -196.3 -223.7 109.1
C10 -221.8 -357.0 67.7
C11 -145.7 -393.1 -39.8
S12 -43.0 -266.0 -90.9
H13 159.3 419.5 38.5
H14 222.9 189.5 -159.3
H15 34.4 224.7 80.7
H16 85.9 -16.3 -108.4
H17 -99.0 29.6 131.6
H18 -245.6 -175.2 192.0
H19 -292.9 -422.8 115.0
H20 -144.3 -487.4 -91.5